# Calculated conformers (gas phase, atoms numbered as in the SMILES, hydrogens last, ±0.4 kJ/mol)

## C[Si](C)(C)[C@H]1C[C@H](C#N)[C@@H]2S[C@H](/N=N/c3cocn3)C[C@@]21N

{"conformer": "1", "shape": "C1-Si2-C5-C6 168°; S11-C12-N13-N14 102°; N13-N14-C15-C16 21°; C20-C21-N22-H42 60°", "energy_above_the_lowest_kj_per_mol": 0.0}
{"conformer": "2", "shape": "C1-Si2-C5-C6 -176°; S11-C12-N13-N14 111°; N13-N14-C15-C16 6°; C20-C21-N22-H42 -48°", "energy_above_the_lowest_kj_per_mol": 0.5}
{"conformer": "3", "shape": "C1-Si2-C5-C6 174°; S11-C12-N13-N14 19°; N13-N14-C15-C16 180°; C20-C21-N22-H42 57°", "energy_above_the_lowest_kj_per_mol": 4.2}
{"conformer": "4", "shape": "C1-Si2-C5-C6 -70°; S11-C12-N13-N14 -47°; N13-N14-C15-C16 -175°; C20-C21-N22-H42 63°", "energy_above_the_lowest_kj_per_mol": 9.4}

## C[Si](C)(C)[C@H]1C[C@H](C#N)[C@@H]2S[C@@H](/N=N/c3cocn3)C[C@@]21N

{"conformer": "1", "shape": "C1-Si2-C5-C6 -60°; S11-C12-N13-N14 -109°; N13-N14-C15-C16 180°; C20-C21-N22-H42 169°; hydrogen bond N22-H···N13 2.20 Å", "energy_above_the_lowest_kj_per_mol": 0.0}
{"conformer": "2", "shape": "C1-Si2-C5-C6 -54°; S11-C12-N13-N14 -112°; N13-N14-C15-C16 -178°; C20-C21-N22-H42 -56°", "energy_above_the_lowest_kj_per_mol": 4.5}
{"conformer": "3", "shape": "C1-Si2-C5-C6 54°; S11-C12-N13-N14 -111°; N13-N14-C15-C16 -176°; C20-C21-N22-H42 -62°", "energy_above_the_lowest_kj_per_mol": 7.5}